Computed electron affinities of radicals (isolated molecules, 298.15 K, from a machine-learned potential, ±2 kJ/mol)

radical,anion,electron affinity (kJ/mol)
[CH2]C(=O)Nc1cc(C(C)C)ccn1,[CH2-]C(=O)Nc1cc(C(C)C)ccn1,194
[CH2]C(=O)Nc1cc(C(F)(F)F)ccn1,[CH2-]C(=O)Nc1cc(C(F)(F)F)ccn1,223
CC(=O)[N]c1cc(C(C)C)ccn1,CC(=O)[N-]c1cc(C(C)C)ccn1,279
CC(=O)[N]c1cc(C(F)(F)F)ccn1,CC(=O)[N-]c1cc(C(F)(F)F)ccn1,319